# Electron affinities of radicals, calculated (isolated molecules, 298.15 K, machine-learned potential, ±2 kJ/mol)

radical                       anion                          electron affinity (kJ/mol)
CCC[N]C(=O)C(S)CCN            CCC[N-]C(=O)C(S)CCN            299.9
CCCNC(=O)[C](S)CCN            CCCNC(=O)[C-](S)CCN            171.4
CCCNC(=O)C([S])CCN            CCCNC(=O)C([S-])CCN            262.1
CC[N]C(=O)C(C)CC              CC[N-]C(=O)C(C)CC              262.7
CCNC(=O)[C](C)CC              CCNC(=O)[C-](C)CC              116.6
CC[N]C(=O)C(CC(C)=O)C(C)=O    CC[N-]C(=O)C(CC(C)=O)C(C)=O    307.4
CCNC(=O)[C](CC(C)=O)C(C)=O    CCNC(=O)[C-](CC(C)=O)C(C)=O    275.2
CCNC(=O)C([CH]C(C)=O)C(C)=O   CCNC(=O)C([CH-]C(C)=O)C(C)=O   248.5
[CH2]C(=O)CC(C(C)=O)C(=O)NCC  [CH2-]C(=O)CC(C(C)=O)C(=O)NCC  258.5
[CH2]C(=O)C(CC(C)=O)C(=O)NCC  [CH2-]C(=O)C(CC(C)=O)C(=O)NCC  258.6